Tautomers (computed, isolated molecules, 298.15 K, machine-learned potential, ±0.5 kcal/mol)

tautomer A: tautomer B | ΔH (A to B) (kcal/mol) | ΔG (A to B) (kcal/mol)
CN(C)C(O)=CC1CCC1: CN(C)C(=O)CC1CCC1 | -23.0 | -24.0
O=c1ccc2ccc(F)cc2[nH]1: Oc1ccc2ccc(F)cc2n1 | 2.4 | 2.6
O=C1CC=c2ccc(F)cc2=N1: Oc1ccc2ccc(F)cc2n1 | -35.1 | -34.1
NC1C=C(O)N(Br)C1: NC1CC(=O)N(Br)C1 | -20.6 | -20.4
C=C(O)Oc1ccc(C(C)(C)C)[nH]1: CC(=O)Oc1ccc(C(C)(C)C)[nH]1 | -26.7 | -27.3
N=C(O)c1ccc2cc(CN)oc2c1: NCc1cc2ccc(C(N)=O)cc2o1 | -11.3 | -11.6